Proton affinities (computed, gas phase, 298.15 K, ±2 kJ/mol)

C#CCOCC:

ion formed,atom,proton affinity (kJ/mol)
C#CC[OH+]CC,O,807.4

N#Cc1cnc(CO)nc1:

ion formed,atom,proton affinity (kJ/mol)
N#Cc1cnc(CO)[nH+]c1,N,871.7
[NH+]#Cc1cnc(CO)nc1,N,765.5

C#Cc1ncc(F)cn1:

ion formed,atom,proton affinity (kJ/mol)
C#Cc1ncc(F)c[nH+]1,N,868.4

CC(=O)NCC(=O)N(C)CC(C)C:

ion formed,atom,proton affinity (kJ/mol)
CC(=O)NCC(=[OH+])N(C)CC(C)C,O,954.2

COc1ccc(C=C(F)C2CC2)cc1:

ion formed,atom,proton affinity (kJ/mol)
C[OH+]c1ccc(C=C(F)C2CC2)cc1,O,801.0